**Conformers, computed (isolated molecules, atoms numbered as in the SMILES, hydrogens last, from a machine-learned potential, ±0.4 kJ/mol)**

**OC(O)(CC1CC1)c1ccc(Cl)cc1**

| conformer | shape | ΔE (kJ/mol) |
| --- | --- | --- |
| 1 | H15-O1-C2-O3 -57°; O1-C2-O3-H16 -71°; O1-C2-C4-C5 63°; C2-C4-C5-C6 157°; O1-C2-C8-C9 -143° | 0.0 |
| 2 | H15-O1-C2-O3 63°; O1-C2-O3-H16 59°; O1-C2-C4-C5 -178°; C2-C4-C5-C6 -158°; O1-C2-C8-C9 -41° | 2.9 |
| 3 | H15-O1-C2-O3 -59°; O1-C2-O3-H16 -62°; O1-C2-C4-C5 -61°; C2-C4-C5-C6 -159°; O1-C2-C8-C9 28° | 3.5 |
| 4 | H15-O1-C2-O3 -60°; O1-C2-O3-H16 -60°; O1-C2-C4-C5 -66°; C2-C4-C5-C6 151°; O1-C2-C8-C9 31° | 6.2 |
| 5 | H15-O1-C2-O3 60°; O1-C2-O3-H16 61°; O1-C2-C4-C5 52°; C2-C4-C5-C6 79°; O1-C2-C8-C9 -162° | 7.3 |

**OC(O)(CC1CC1)c1ccncc1**

| conformer | shape | ΔE (kJ/mol) |
| --- | --- | --- |
| 1 | H14-O1-C2-O3 72°; O1-C2-O3-H15 55°; O1-C2-C4-C5 57°; C2-C4-C5-C6 -158°; O1-C2-C8-C9 23° | 0.0 |
| 2 | H14-O1-C2-O3 62°; O1-C2-O3-H15 59°; O1-C2-C4-C5 180°; C2-C4-C5-C6 -160°; O1-C2-C8-C9 -43° | 3.3 |
| 3 | H14-O1-C2-O3 62°; O1-C2-O3-H15 59°; O1-C2-C4-C5 -180°; C2-C4-C5-C6 89°; O1-C2-C8-C9 35° | 3.8 |
| 4 | H14-O1-C2-O3 59°; O1-C2-O3-H15 61°; O1-C2-C4-C5 66°; C2-C4-C5-C6 -151°; O1-C2-C8-C9 151° | 6.4 |
| 5 | H14-O1-C2-O3 58°; O1-C2-O3-H15 60°; O1-C2-C4-C5 -71°; C2-C4-C5-C6 148°; O1-C2-C8-C9 -38° | 7.2 |

**OC(O)(CCCl)[C@H]1CO1**

| conformer | shape | ΔE (kJ/mol) |
| --- | --- | --- |
| 1 | H10-O1-C2-O3 68°; O1-C2-O3-H11 68°; O1-C2-C4-C5 76°; C2-C4-C5-Cl6 -69°; O1-C2-C7-C8 -155°; hydrogen bond O3-H···O9 2.20 Å | 0.0 |
| 2 | H10-O1-C2-O3 51°; O1-C2-O3-H11 73°; O1-C2-C4-C5 178°; C2-C4-C5-Cl6 83°; O1-C2-C7-C8 -153°; hydrogen bond O3-H···O9 2.13 Å | 3.1 |
| 3 | H10-O1-C2-O3 81°; O1-C2-O3-H11 -63°; O1-C2-C4-C5 -60°; C2-C4-C5-Cl6 180°; O1-C2-C7-C8 -31°; hydrogen bond O1-H···O9 2.14 Å | 3.2 |
| 4 | H10-O1-C2-O3 46°; O1-C2-O3-H11 80°; O1-C2-C4-C5 -51°; C2-C4-C5-Cl6 -70°; O1-C2-C7-C8 108° | 6.5 |
| 5 | H10-O1-C2-O3 -75°; O1-C2-O3-H11 -34°; O1-C2-C4-C5 170°; C2-C4-C5-Cl6 75°; O1-C2-C7-C8 -121°; hydrogen bond O1-H···O9 2.24 Å | 6.9 |

18
OC(O)(CCCl)[C@H]1CO1 conformer 1, 0.0 kJ/mol
O 1.110 1.374 -0.640
C 0.423 0.305 -0.043
O 1.174 -0.877 -0.080
C -0.913 0.003 -0.717
C -0.807 -0.721 -2.043
Cl -0.109 0.300 -3.347
C 0.212 0.748 1.391
C 0.043 -0.230 2.457
O 1.296 0.444 2.266
H 1.173 1.199 -1.585
H 1.922 -0.733 0.514
H -1.481 -0.652 -0.052
H -1.469 0.933 -0.831
H -0.164 -1.591 -1.962
H -1.788 -1.016 -2.399
H -0.194 1.745 1.504
H -0.487 0.052 3.357
H 0.059 -1.283 2.209

18
OC(O)(CCCl)[C@H]1CO1 conformer 2, 3.1 kJ/mol
O 1.690 1.454 0.263
C 0.604 0.625 -0.095
O 0.314 0.744 -1.457
C -0.639 1.062 0.671
C -1.915 0.303 0.369
Cl -2.038 -1.234 1.282
C 1.088 -0.773 0.222
C 0.578 -1.931 -0.493
O 1.854 -1.361 -0.834
H 1.496 2.334 -0.071
H 1.029 0.283 -1.917
H -0.807 2.106 0.391
H -0.424 1.042 1.738
H -1.990 0.057 -0.685
H -2.783 0.884 0.665
H 1.508 -0.897 1.212
H -0.191 -1.794 -1.241
H 0.625 -2.902 -0.020

18
OC(O)(CCCl)[C@H]1CO1 conformer 3, 3.2 kJ/mol
O 0.327 -0.941 -1.119
C 0.443 -0.126 0.012
O 1.784 0.254 0.243
C -0.341 1.149 -0.232
C 0.191 1.905 -1.431
Cl -0.765 3.395 -1.685
C -0.067 -0.864 1.234
C -1.135 -1.850 1.145
O 0.242 -2.264 1.226
H 0.565 -1.835 -0.845
H 2.293 -0.540 0.427
H -0.281 1.777 0.656
H -1.386 0.885 -0.396
H 0.109 1.317 -2.338
H 1.221 2.209 -1.285
H 0.123 -0.367 2.177
H -1.603 -2.030 0.187
H -1.719 -2.076 2.026

18
OC(O)(CCCl)[C@H]1CO1 conformer 4, 6.5 kJ/mol
O 1.162 0.387 1.149
C 0.286 -0.093 0.147
O 0.020 -1.451 0.327
C -0.958 0.788 0.203
C -1.572 0.951 1.576
Cl -2.357 -0.557 2.169
C 0.958 0.071 -1.200
C 1.471 -1.065 -1.961
O 0.249 -0.415 -2.331
H 1.877 -0.252 1.218
H -0.656 -1.543 1.008
H -1.684 0.402 -0.512
H -0.665 1.787 -0.128
H -2.359 1.698 1.560
H -0.824 1.213 2.315
H 1.414 1.046 -1.334
H 1.345 -2.060 -1.560
H 2.292 -0.906 -2.647

**OC(O)(CCCl)Oc1ccccc1**

| conformer | shape | ΔE (kJ/mol) |
| --- | --- | --- |
| 1 | H14-O1-C2-O3 -31°; O1-C2-O3-H15 -172°; O1-C2-C4-C5 -164°; C2-C4-C5-Cl6 -63°; O1-C2-O7-C8 -60° | 0.0 |
| 2 | H14-O1-C2-O3 178°; O1-C2-O3-H15 40°; O1-C2-C4-C5 -77°; C2-C4-C5-Cl6 63°; O1-C2-O7-C8 177° | 3.0 |
| 3 | H14-O1-C2-O3 72°; O1-C2-O3-H15 50°; O1-C2-C4-C5 75°; C2-C4-C5-Cl6 -67°; O1-C2-O7-C8 -76° | 5.1 |
| 4 | H14-O1-C2-O3 -147°; O1-C2-O3-H15 44°; O1-C2-C4-C5 59°; C2-C4-C5-Cl6 -176°; O1-C2-O7-C8 170° | 6.3 |

**OC(O)(CCF)c1ccc(F)cc1**

| conformer | shape | ΔE (kJ/mol) |
| --- | --- | --- |
| 1 | H14-O1-C2-O3 74°; O1-C2-O3-H15 56°; O1-C2-C4-C5 67°; C2-C4-C5-F6 -63°; O1-C2-C7-C8 -160° | 0.0 |
| 2 | H14-O1-C2-O3 81°; O1-C2-O3-H15 60°; O1-C2-C4-C5 -49°; C2-C4-C5-F6 77°; O1-C2-C7-C8 20° | 8.4 |
| 3 | H14-O1-C2-O3 -51°; O1-C2-O3-H15 -69°; O1-C2-C4-C5 60°; C2-C4-C5-F6 77°; O1-C2-C7-C8 -15° | 12.7 |
| 4 | H14-O1-C2-O3 -60°; O1-C2-O3-H15 -63°; O1-C2-C4-C5 -179°; C2-C4-C5-F6 -78°; O1-C2-C7-C8 147° | 13.8 |
| 5 | H14-O1-C2-O3 64°; O1-C2-O3-H15 55°; O1-C2-C4-C5 -54°; C2-C4-C5-F6 -176°; O1-C2-C7-C8 -40° | 14.1 |

**OC(O)(CCF)c1ccccc1**

| conformer | shape | ΔE (kJ/mol) |
| --- | --- | --- |
| 1 | H13-O1-C2-O3 74°; O1-C2-O3-H14 57°; O1-C2-C4-C5 67°; C2-C4-C5-F6 -63°; O1-C2-C7-C8 -161° | 0.0 |
| 2 | H13-O1-C2-O3 62°; O1-C2-O3-H14 59°; O1-C2-C4-C5 179°; C2-C4-C5-F6 -178°; O1-C2-C7-C8 36° | 9.6 |
| 3 | H13-O1-C2-O3 -70°; O1-C2-O3-H14 -50°; O1-C2-C4-C5 178°; C2-C4-C5-F6 78°; O1-C2-C7-C8 -136° | 13.0 |
| 4 | H13-O1-C2-O3 65°; O1-C2-O3-H14 54°; O1-C2-C4-C5 -54°; C2-C4-C5-F6 -176°; O1-C2-C7-C8 142° | 13.5 |
| 5 | H13-O1-C2-O3 86°; O1-C2-O3-H14 -69°; O1-C2-C4-C5 -173°; C2-C4-C5-F6 -73°; O1-C2-C7-C8 -39° | 18.0 |